Calculated forces (±0.9 kJ/mol/Å), one bond to hydrogen stretched or pressed. Atoms in the order of the SMILES, hydrogens last

molecule                  bond   relaxed length (Å)  length (Å)  force on H, away from its neighbour (kJ/mol/Å)  energy above the relaxed shape (kJ/mol)
S[C@H]1N[C@@H]1[C@H]1CO1  C2–H9  1.080               1.189       -263.7                                          15.8